Conformers, calculated (gas phase, atoms numbered as in the SMILES, hydrogens last, ±0.1 kcal/mol)

CCOc1c[nH]nc1OC

{"conformer": "1", "shape": "C1-C2-O3-C4 180°; C2-O3-C4-C5 0°; N7-C8-O9-C10 0°", "energy_above_the_lowest_kcal_per_mol": 0.00}
{"conformer": "2", "shape": "C1-C2-O3-C4 -70°; C2-O3-C4-C5 123°; N7-C8-O9-C10 2°", "energy_above_the_lowest_kcal_per_mol": 0.25}
{"conformer": "3", "shape": "C1-C2-O3-C4 68°; C2-O3-C4-C5 88°; N7-C8-O9-C10 1°", "energy_above_the_lowest_kcal_per_mol": 1.01}
{"conformer": "4", "shape": "C1-C2-O3-C4 180°; C2-O3-C4-C5 -180°; N7-C8-O9-C10 -1°", "energy_above_the_lowest_kcal_per_mol": 1.17}

CCOc1c[nH]nn1

{"conformer": "1", "shape": "C1-C2-O3-C4 -179°; C2-O3-C4-C5 180°", "energy_above_the_lowest_kcal_per_mol": 0.00}
{"conformer": "2", "shape": "C1-C2-O3-C4 79°; C2-O3-C4-C5 -178°", "energy_above_the_lowest_kcal_per_mol": 0.33}
{"conformer": "3", "shape": "C1-C2-O3-C4 180°; C2-O3-C4-C5 0°", "energy_above_the_lowest_kcal_per_mol": 1.82}
{"conformer": "4", "shape": "C1-C2-O3-C4 79°; C2-O3-C4-C5 2°", "energy_above_the_lowest_kcal_per_mol": 3.03}

CCOc1cc(Br)ccn1

{"conformer": "1", "shape": "C1-C2-O3-C4 180°; C2-O3-C4-C5 -179°", "energy_above_the_lowest_kcal_per_mol": 0.00}
{"conformer": "2", "shape": "C1-C2-O3-C4 81°; C2-O3-C4-C5 -179°", "energy_above_the_lowest_kcal_per_mol": 0.41}
{"conformer": "3", "shape": "C1-C2-O3-C4 -179°; C2-O3-C4-C5 -1°", "energy_above_the_lowest_kcal_per_mol": 3.68}